Conformers, calculated (gas phase, atoms numbered as in the SMILES, hydrogens last, ±0.4 kJ/mol)

**CCO[C@H]1CC[C@@H](C(=O)O)C1**

conformer: shape, energy above the lowest (kJ/mol)
1: C1-C2-O3-C4 179°; C2-O3-C4-C5 175°; C6-C7-C8-O9 131°; C7-C8-O10-H23 -178°, 0.0
2: C1-C2-O3-C4 179°; C2-O3-C4-C5 172°; C6-C7-C8-O9 -25°; C7-C8-O10-H23 176°, 2.5
3: C1-C2-O3-C4 -177°; C2-O3-C4-C5 76°; C6-C7-C8-O9 -8°; C7-C8-O10-H23 -180°, 4.7
4: C1-C2-O3-C4 86°; C2-O3-C4-C5 80°; C6-C7-C8-O9 -112°; C7-C8-O10-H23 2°; hydrogen bond O10-H···O3 1.78 Å, 5.9
5: C1-C2-O3-C4 176°; C2-O3-C4-C5 71°; C6-C7-C8-O9 12°; C7-C8-O10-H23 -177°, 6.6

**CCO[C@H]1CC[C@H](C(C)(C)C)c2n[nH]nc21**

1: C1-C2-O3-C4 -178°; C2-O3-C4-C5 160°; C6-C7-C8-C9 165°, 0.0
2: C1-C2-O3-C4 -176°; C2-O3-C4-C5 169°; C6-C7-C8-C9 -60°, 2.6
3: C1-C2-O3-C4 -83°; C2-O3-C4-C5 157°; C6-C7-C8-C9 165°, 5.3
4: C1-C2-O3-C4 -168°; C2-O3-C4-C5 -63°; C6-C7-C8-C9 165°, 6.9